# Reaction enthalpies from bond strengths, calculated (gas phase, 298.15 K, bond dissociation enthalpies in kcal/mol, from a machine-learned potential, ±0.5 kcal/mol)

CC=CC(C)C + C → CC=CC(C)(C)C + [H][H]; broken C-H in CC=CC(C)C 83.2, C-H in C 104.7; formed C-C in CC=CC(C)(C)C 73.3, H-H in [H][H] 104.1; ΔH 187.9 - 177.4 = 10.5 kcal/mol

C#CC(C=C)CCC=C + ClCl → Cl + C#CC(C=C)C(Cl)CC=C; broken H-C in C#CC(C=C)CCC=C 100.2, Cl-Cl in ClCl 57.8; formed H-Cl in Cl 103.0, C-Cl in C#CC(C=C)C(Cl)CC=C 85.5; ΔH 158.0 - 188.5 = -30.5 kcal/mol

C#Cc1cc2cccc(C(N)=O)c2[nH]1 + C → CN + C#Cc1cc2cccc(C=O)c2[nH]1; broken N-C in C#Cc1cc2cccc(C(N)=O)c2[nH]1 99.4, C-H in C 104.7; formed N-C in CN 84.2, C-H in C#Cc1cc2cccc(C=O)c2[nH]1 92.3; ΔH 204.1 - 176.5 = 27.6 kcal/mol

CNC(=O)CCl + Cl → CNC(=O)C(Cl)Cl + [H][H]; broken C-H in CNC(=O)CCl 93.4, Cl-H in Cl 103.0; formed C-Cl in CNC(=O)C(Cl)Cl 71.6, H-H in [H][H] 104.1; ΔH 196.4 - 175.7 = 20.7 kcal/mol